## Reaction enthalpies from bond strengths (computed, isolated molecules, 298.15 K, bond dissociation enthalpies in kJ/mol, machine-learned potential, ±2 kJ/mol)

CCC1CCN(N(C)C)C(=O)C1 + ClCl -> CN(C)N1CCC(CCl)CC1=O + CCl; broken C-C in CCC1CCN(N(C)C)C(=O)C1 375, Cl-Cl in ClCl 242; formed C-Cl in CN(C)N1CCC(CCl)CC1=O 357, C-Cl in CCl 350; ΔH 617 - 707 = -90 kJ/mol